Conformers, calculated (gas phase, atoms numbered as in the SMILES, hydrogens last, ±0.1 kcal/mol):

**CC(=O)/C=C(\C)S**

conformer	shape	energy above the lowest (kcal/mol)
1	C1-C2-C4-C5 176°; C4-C5-S7-H15 -179°	0.00
2	C1-C2-C4-C5 -171°; C4-C5-S7-H15 2°	0.04
3	C1-C2-C4-C5 2°; C4-C5-S7-H15 4°	2.69
4	C1-C2-C4-C5 1°; C4-C5-S7-H15 -179°	3.10

15
CC(=O)/C=C(\C)S conformer 1, 0.00 kcal/mol
C 0.9690 2.3432 0.7693
C 0.5965 1.1623 -0.0938
O 0.8130 1.1688 -1.2921
C -0.0303 0.0431 0.6413
C -0.5169 -1.0971 0.1133
C -0.5290 -1.4801 -1.3322
S -1.2198 -2.2522 1.2382
H 0.0846 2.7251 1.2803
H 1.6767 2.0318 1.5385
H 1.4094 3.1220 0.1557
H -0.1044 0.1806 1.7141
H -0.1122 -0.6883 -1.9431
H 0.0527 -2.3919 -1.4728
H -1.5524 -1.6905 -1.6442
H -1.5372 -3.1768 0.3275

15
CC(=O)/C=C(\C)S conformer 2, 0.04 kcal/mol
C 0.1065 2.4784 0.3809
C 0.0141 0.9971 0.6559
O -0.2235 0.5765 1.7746
C 0.2321 0.1266 -0.5132
C 0.0233 -1.2048 -0.5246
C -0.4669 -2.0250 0.6320
S 0.3141 -2.1856 -1.9464
H -0.6606 2.7708 -0.3367
H 1.0731 2.7185 -0.0626
H -0.0247 3.0303 1.3057
H 0.5668 0.6168 -1.4191
H -0.8895 -2.9650 0.2809
H 0.3614 -2.2472 1.3040
H -1.2042 -1.4751 1.2073
H 0.7779 -1.2122 -2.7388

15
CC(=O)/C=C(\C)S conformer 3, 2.69 kcal/mol
C -0.7936 1.0298 -1.4785
C -1.1795 1.0631 -0.0207
O -2.0832 1.7932 0.3501
C -0.5089 0.2245 0.9919
C 0.5158 -0.6396 0.8570
C 1.3002 -0.9661 -0.3857
S 1.0990 -1.5850 2.2184
H -0.7487 0.0113 -1.8589
H 0.1870 1.4841 -1.6197
H -1.5303 1.6011 -2.0345
H -0.9584 0.3499 1.9692
H 0.7582 -1.6859 -0.9987
H 2.2558 -1.4147 -0.1201
H 1.4971 -0.0829 -0.9828
H 0.1893 -1.1830 3.1130

15
CC(=O)/C=C(\C)S conformer 4, 3.10 kcal/mol
C -1.6019 -1.1492 0.5469
C -1.3928 -0.5802 -0.8347
O -2.2121 -0.8112 -1.7077
C -0.2287 0.2544 -1.1967
C 0.8324 0.6662 -0.4761
C 1.1729 0.4023 0.9577
S 1.9971 1.6690 -1.3438
H -2.5332 -1.7066 0.5388
H -0.7842 -1.8153 0.8199
H -1.6596 -0.3568 1.2919
H -0.2821 0.5607 -2.2354
H 2.1334 -0.1108 1.0171
H 1.2737 1.3492 1.4890
H 0.4305 -0.1989 1.4646
H 2.8547 1.8271 -0.3315

**C=C(C)COC(=O)OCCC**

conformer	shape	energy above the lowest (kcal/mol)
1	C1-C2-C4-O5 -123°; C2-C4-O5-C6 -177°; C4-O5-C6-O7 0°; O5-C6-O8-C9 179°; C6-O8-C9-C10 -177°	0.00
2	C1-C2-C4-O5 -123°; C2-C4-O5-C6 -178°; C4-O5-C6-O7 -1°; O5-C6-O8-C9 177°; C6-O8-C9-C10 -82°	0.08
3	C1-C2-C4-O5 -123°; C2-C4-O5-C6 -177°; C4-O5-C6-O7 -1°; O5-C6-O8-C9 177°; C6-O8-C9-C10 -82°	0.09
4	C1-C2-C4-O5 0°; C2-C4-O5-C6 -180°; C4-O5-C6-O7 -1°; O5-C6-O8-C9 180°; C6-O8-C9-C10 -179°	0.17
5	C1-C2-C4-O5 -123°; C2-C4-O5-C6 -177°; C4-O5-C6-O7 0°; O5-C6-O8-C9 179°; C6-O8-C9-C10 -179°	0.18

**O/N=C/N(C1CCCCC1)[C@H](O)[C@H]1CCCNCC1**

conformer	shape	energy above the lowest (kcal/mol)
1	H20-O1-N2-C3 180°; N2-C3-N4-C5 -148°; C3-N4-C5-C6 -61°; C3-N4-C11-O12 -66°; N4-C11-O12-H34 65°; N4 on C5 equatorial; hydrogen bond O12-H···N2 2.17 Å	0.00
2	H20-O1-N2-C3 -179°; N2-C3-N4-C5 1°; C3-N4-C5-C6 -63°; C3-N4-C11-O12 -128°; N4-C11-O12-H34 53°; N4 on C5 equatorial	1.80
3	H20-O1-N2-C3 179°; N2-C3-N4-C5 153°; C3-N4-C5-C6 60°; C3-N4-C11-O12 55°; N4-C11-O12-H34 -63°; N4 on C5 equatorial; hydrogen bond O12-H···N2 2.13 Å	2.17
4	H20-O1-N2-C3 177°; N2-C3-N4-C5 147°; C3-N4-C5-C6 -86°; C3-N4-C11-O12 56°; N4-C11-O12-H34 -63°; N4 on C5 equatorial; hydrogen bond O12-H···N2 2.10 Å	2.71
5	H20-O1-N2-C3 178°; N2-C3-N4-C5 7°; C3-N4-C5-C6 -69°; C3-N4-C11-O12 40°; N4-C11-O12-H34 59°; N4 on C5 equatorial	3.62